## Conformers (computed, isolated molecules, atoms numbered as in the SMILES, hydrogens last, from a machine-learned potential, ±0.4 kJ/mol)

### OCc1nc(F)ns1

conformer	shape	ΔE (kJ/mol)
1	H9-O1-C2-C3 176°; O1-C2-C3-N4 177°	0.0
2	H9-O1-C2-C3 36°; O1-C2-C3-N4 -30°; hydrogen bond O1-H···N4 2.28 Å	1.9

### OCc1ncc([C@@H](O)[C@@H]2CC[C@H]3CCCC[C@@H]3N2)nn1

conformer	shape	ΔE (kJ/mol)
1	H21-O1-C2-C3 -7°; O1-C2-C3-N4 -176°; C5-C6-C7-O8 -27°; C6-C7-O8-H26 96°; C6-C7-C9-C10 57°; C7 on C9 equatorial; C13 on C12 equatorial; C16 on C17 equatorial; C11 on C12 equatorial; N18 on C17 equatorial; hydrogen bond O1-H···N20 2.03 Å; hydrogen bond O8-H···N18 2.11 Å	0.0
2	H21-O1-C2-C3 0°; O1-C2-C3-N4 -180°; C5-C6-C7-O8 162°; C6-C7-O8-H26 18°; C6-C7-C9-C10 -171°; C7 on C9 equatorial; C13 on C12 equatorial; C16 on C17 equatorial; C11 on C12 equatorial; N18 on C17 equatorial; hydrogen bond O1-H···N20 2.03 Å; hydrogen bond O8-H···N19 2.00 Å	2.3
3	H21-O1-C2-C3 -24°; O1-C2-C3-N4 18°; C5-C6-C7-O8 101°; C6-C7-O8-H26 96°; C6-C7-C9-C10 51°; C7 on C9 equatorial; C13 on C12 equatorial; C16 on C17 equatorial; C11 on C12 equatorial; N18 on C17 equatorial; hydrogen bond O1-H···N4 2.11 Å; hydrogen bond O8-H···N18 2.07 Å; hydrogen bond N18-H···N19 2.25 Å	3.5
4	H21-O1-C2-C3 24°; O1-C2-C3-N4 -19°; C5-C6-C7-O8 76°; C6-C7-O8-H26 93°; C6-C7-C9-C10 58°; C7 on C9 equatorial; C13 on C12 equatorial; C16 on C17 equatorial; C11 on C12 equatorial; N18 on C17 equatorial; hydrogen bond O1-H···N4 2.10 Å; hydrogen bond O8-H···N18 2.12 Å; hydrogen bond N18-H···N19 2.24 Å	4.1
5	H21-O1-C2-C3 23°; O1-C2-C3-N4 -18°; C5-C6-C7-O8 159°; C6-C7-O8-H26 21°; C6-C7-C9-C10 -171°; C7 on C9 equatorial; C13 on C12 equatorial; C16 on C17 equatorial; C11 on C12 equatorial; N18 on C17 equatorial; hydrogen bond O1-H···N4 2.10 Å; hydrogen bond O8-H···N19 2.02 Å	5.4

### OCc1ncc([C@@H](O)[C@H]2CC[C@@H]3CCCC[C@@H]3N2)nn1

conformer	shape	ΔE (kJ/mol)
1	H21-O1-C2-C3 28°; O1-C2-C3-N4 -22°; C5-C6-C7-O8 -31°; C6-C7-O8-H26 158°; C6-C7-C9-C10 66°; hydrogen bond O1-H···N4 2.13 Å; hydrogen bond O8-H···N18 2.06 Å	0.0
2	H21-O1-C2-C3 -10°; O1-C2-C3-N4 8°; C5-C6-C7-O8 -28°; C6-C7-O8-H26 159°; C6-C7-C9-C10 66°; hydrogen bond O1-H···N4 2.04 Å; hydrogen bond O8-H···N18 2.06 Å	0.1
3	H21-O1-C2-C3 -27°; O1-C2-C3-N4 20°; C5-C6-C7-O8 153°; C6-C7-O8-H26 28°; C6-C7-C9-C10 -74°; hydrogen bond O1-H···N4 2.12 Å; hydrogen bond O8-H···N19 2.12 Å	6.7
4	H21-O1-C2-C3 -32°; O1-C2-C3-N4 26°; C5-C6-C7-O8 155°; C6-C7-O8-H26 26°; C6-C7-C9-C10 -74°; hydrogen bond O1-H···N4 2.15 Å; hydrogen bond O8-H···N19 2.10 Å	6.7
5	H21-O1-C2-C3 -6°; O1-C2-C3-N4 4°; C5-C6-C7-O8 152°; C6-C7-O8-H26 29°; C6-C7-C9-C10 -75°; hydrogen bond O1-H···N4 2.04 Å; hydrogen bond O8-H···N19 2.13 Å	7.1

### OCc1ncc(Cl)s1

conformer	shape	ΔE (kJ/mol)
1	H9-O1-C2-C3 3°; O1-C2-C3-N4 -2°; hydrogen bond O1-H···N4 2.07 Å	0.0
2	H9-O1-C2-C3 166°; O1-C2-C3-N4 163°	4.1